**Calculated bonds broken and formed (isolated molecules, 298.15 K, bond dissociation enthalpies in kcal/mol, from a machine-learned potential, ±0.5 kcal/mol)**

CC(C)C1CCC1 + S -> CC(C)C1CCC1S + [H][H]
Broken: C-H in CC(C)C1CCC1 100.4, S-H in S 90.9
Formed: C-S in CC(C)C1CCC1S 76.7, H-H in [H][H] 104.1
ΔH = 191.3 - 180.8 = 10.5 kcal/mol